Reaction thermochemistry, calculated (isolated molecules, 298.15 K, ±0.9 kcal/mol):

{"reaction": "CC(C)n1nc(CC(=O)c2nc[nH]n2)nc1O + ClCl → CC(C)n1nc(CC(=O)c2n[nH]c(Cl)n2)nc1O + Cl", "type": "chlorination of the aromatic ring", "delta_h_kcal_per_mol": -25.9, "gibbs_energy_of_reaction_kcal_per_mol": -25.2}
{"reaction": "CC(C)n1nc(CC(=O)c2nc[nH]n2)nc1O + O[N+](=O)[O-] → CC(C)n1nc(CC(=O)c2n[nH]c([N+](=O)[O-])n2)nc1O + O", "type": "nitration of the aromatic ring with nitric acid", "delta_h_kcal_per_mol": -21.7, "gibbs_energy_of_reaction_kcal_per_mol": -19.6}
{"reaction": "COc1[nH]nnc1O + ClCl → Oc1nn[nH]c1OCCl + Cl", "type": "chlorination of a saturated carbon", "delta_h_kcal_per_mol": -29.9, "gibbs_energy_of_reaction_kcal_per_mol": -29.0}
{"reaction": "C#CCC(Br)CCS(C)(=O)=O + [H][H] → C=CCC(Br)CCS(C)(=O)=O", "type": "hydrogenation of the C#C bond to C=C", "delta_h_kcal_per_mol": -40.4, "gibbs_energy_of_reaction_kcal_per_mol": -31.5}
{"reaction": "C#CCC(Br)CCS(C)(=O)=O → C#CCC=CCS(C)(=O)=O + Br", "type": "loss of hydrogen bromide", "delta_h_kcal_per_mol": 17.0, "gibbs_energy_of_reaction_kcal_per_mol": 5.6}
{"reaction": "O=[N+]([O-])N1CCOC(Cc2ccccc2)C1 + ClCl → O=[N+]([O-])N1CC(Cc2ccccc2)OCC1Cl + Cl", "type": "chlorination of a saturated carbon", "delta_h_kcal_per_mol": -25.5, "gibbs_energy_of_reaction_kcal_per_mol": -24.8}
{"reaction": "O=[N+]([O-])N1CCOC(Cc2ccccc2)C1 + ClCl → O=[N+]([O-])N1CCOC(Cc2ccc(Cl)cc2)C1 + Cl", "type": "chlorination of the aromatic ring", "delta_h_kcal_per_mol": -29.1, "gibbs_energy_of_reaction_kcal_per_mol": -28.4}